Computed effects of one substituent (gas phase, 298.15 K, ±0.5 kcal/mol)

Bond dissociation enthalpy

substituent: molecule; product; bond dissociation enthalpy (kcal/mol)
tert-butyl: CC(C)(C)c1ccnc(C#N)c1; CC(C)(C)c1c[c]nc(C#N)c1 + [H]; 108.0
methoxy: COc1ccnc(C#N)c1; COc1c[c]nc(C#N)c1 + [H]; 108.1
vinyl: C=Cc1ccnc(C#N)c1; C=Cc1c[c]nc(C#N)c1 + [H]; 108.4
chloro: N#Cc1cc(Cl)ccn1; N#Cc1cc(Cl)c[c]n1 + [H]; 108.6
acetyl: CC(=O)c1ccnc(C#N)c1; CC(=O)c1c[c]nc(C#N)c1 + [H]; 108.7

H: 3-trifluoromethylpyridine (FC(F)(F)c1cccnc1); FC(F)(F)c1c[c]cnc1 + [H]; 113.9
acetyl: CC(=O)c1ncccc1C(F)(F)F; CC(=O)c1nc[c]cc1C(F)(F)F + [H]; 114.1
cyano: N#Cc1ncccc1C(F)(F)F; N#Cc1nc[c]cc1C(F)(F)F + [H]; 114.5
nitrooxy: O=[N+]([O-])Oc1ncccc1C(F)(F)F; O=[N+]([O-])Oc1nc[c]cc1C(F)(F)F + [H]; 115.0
acetamido: CC(=O)Nc1ncccc1C(F)(F)F; CC(=O)Nc1nc[c]cc1C(F)(F)F + [H]; 115.3

Exchange of bromine for amino with N

substituent: molecule; product; reaction enthalpy (kcal/mol)
nitro: O=[N+]([O-])CC(F)Br; NC(F)C[N+](=O)[O-] + Br; -7.0
carboxy: O=C(O)CC(F)Br; NC(F)CC(=O)O + Br; -6.7
4-fluorophenyl: Fc1ccc(CC(F)Br)cc1; NC(F)Cc1ccc(F)cc1 + Br; -6.0
H: CC(F)Br; CC(N)F + Br; -5.2
allyl: C=CCCC(F)Br; C=CCCC(N)F + Br; -4.7